**Computed tautomeric equilibria (isolated molecules, 298.15 K, ±1.7 kJ/mol)**

tautomer A: tautomer B | ΔH (A to B) (kJ/mol) | ΔG (A to B) (kJ/mol)
C=CC1C=C(O)NCC1: C=CC1CCNC(=O)C1 | -89.8 | -87.7
C=CC1CCN=C(O)C1: C=CC1CCNC(=O)C1 | -38.7 | -37.1
CC#CC=C(O)SCc1cccs1: CC#CCC(=O)SCc1cccs1 | -46.0 | -47.7
COC(O)=C1CCC1: methoxycarbonylcyclobutane, COC(=O)C1CCC1 | -125.8 | -121.7